**Acidities (computed, gas phase, 298.15 K, ±2 kJ/mol)**

C=C(O)Cc1ccc(Cl)cc1:

{"ion_formed": "C=C([O-])Cc1ccc(Cl)cc1", "atom": "O", "deprotonation_enthalpy_kj_per_mol": 1457.2}

OB(O)C1CCSCC1:

{"ion_formed": "[O-]B(O)C1CCSCC1", "atom": "O", "deprotonation_enthalpy_kj_per_mol": 1468.6}